Reaction energies (calculated, gas phase, 298.15 K, from a machine-learned potential, ±2 kJ/mol)

reaction: type; reaction enthalpy (kJ/mol); ΔG (kJ/mol)
- NNC1(O)OC1Cl + water (O) ⇌ NNC(O)(O)C(O)Cl: opening of the epoxide with water; -113.3; -67.8
- NNC1(O)OC1Cl + water (O) ⇌ NNC1(O)OC1O + hydrogen chloride (Cl): exchange of chlorine for hydroxyl; -8.8; -4.4
- NNC1(O)OC1Cl + chlorine (ClCl) ⇌ NNC1(O)OC1(Cl)Cl + hydrogen chloride (Cl): chlorination of a saturated carbon; -109.4; -106.9
- N=C(N)CCO + hydrogen ([H][H]) ⇌ NC(N)CCO: hydrogenation of the C=N bond; -48.8; -11.8
- N=C(N)CCO + methane (C) ⇌ 1-propanol (CCCO) + N=CN: exchange of groups with methane; 43.2; 32.7
- N=C(N)CCO + methane (C) ⇌ CCC(=N)N + methanol (CO): exchange of groups with methane; 38.8; 27.4
- N=C(N)CCO ⇌ N=C(N)CC=O + hydrogen ([H][H]): loss of hydrogen from the alcohol; 85.9; 47.6
- N=C(N)CCO + chlorine (ClCl) ⇌ N=C(N)C(Cl)CO + hydrogen chloride (Cl): chlorination of a saturated carbon; -122.6; -119.1
- N=C(N)CCO + chlorine (ClCl) ⇌ N=C(N)CC(O)Cl + hydrogen chloride (Cl): chlorination of a saturated carbon; -147.2; -143.6
- N=C(N)CCO ⇌ C=CC(=N)N + water (O): loss of water; 45.4; -1.8
- OB(O)N1C=CC=CC1 + hydrogen chloride (Cl) ⇌ OB(O)N1CC=CCC1Cl: addition of hydrogen chloride to the C=C bond; -45.1; -0.2
- OB(O)N1C=CC=CC1 + hydrogen bromide (Br) ⇌ OB(O)N1CC=CC(Br)C1: addition of hydrogen bromide to the C=C bond; -42.2; 2.4
- OB(O)N1C=CC=CC1 + hydrogen bromide (Br) ⇌ OB(O)N1C=CCC(Br)C1: addition of hydrogen bromide to the C=C bond; -66.1; -21.4
- OB(O)N1C=CC=CC1 + water (O) ⇌ OB(O)N1CC=CCC1O: addition of water to the C=C bond; -26.9; 22.0
- OB(O)N1C=CC=CC1 + hydrogen chloride (Cl) ⇌ OB(O)N1CC=CC(Cl)C1: addition of hydrogen chloride to the C=C bond; -36.4; 9.6
- OB(O)N1C=CC=CC1 + hydrogen ([H][H]) ⇌ OB(O)N1CC=CCC1: hydrogenation of the C=C bond; -88.4; -52.2
- OB(O)N1C=CC=CC1 + bromine (BrBr) ⇌ OB(O)N1C=CC(Br)C(Br)C1: addition of bromine to the C=C bond; -123.7; -74.9
- OB(O)N1C=CC=CC1 + water (O) ⇌ OB(O)N1CC=CC(O)C1: addition of water to the C=C bond; -17.0; 30.7